Computed geometry (isolated molecules, Å, at the energy minimum)

CNc1cc2c(C)c3nnccc3cc2c(C(F)F)n1, C14H12F2N4:

Rotational constants (GHz): 0.478, 0.267, 0.177

32
C14H12F2N4
H -1.87 0.74 -4.08
C -1.87 1.98 2.19
H 0.64 -2.03 -2.38
N -2.19 1.97 -2.43
C -1.77 1.78 -3.79
C -1.36 1.38 0.91
C -1.52 1.41 -1.39
C 1.60 -1.63 0.70
C 1.19 -1.15 1.98
C 1.81 -1.73 3.10
C -0.35 0.35 0.90
C -0.55 0.45 -1.53
H -2.62 2.73 1.98
H 1.92 -0.82 -2.42
H -0.10 0.19 3.04
C 0.21 -0.16 2.07
H -0.25 0.12 -2.52
H 1.55 -1.42 4.10
C 1.05 -1.12 -0.48
C 0.06 -0.12 -0.38
H -2.40 2.38 -4.44
C 2.75 -2.69 2.89
H -0.72 2.08 -3.94
F -2.42 1.03 2.99
C 1.49 -1.63 -1.83
H 3.27 -3.18 3.69
N -1.91 1.88 -0.16
H -2.69 2.81 -2.19
F -0.86 2.55 2.90
N 2.57 -2.61 0.59
N 3.12 -3.12 1.64
H 2.23 -2.41 -1.71

Clc1cnc(CC[C@@H]2CC[C@@H]3SCCOC[C@@H]23)[nH]1, C13H19ClN2OS:

Rotational constants (GHz): 0.765, 0.158, 0.144

37
C13H19ClN2OS
C -1.27 -3.44 2.09
H -3.77 -1.62 1.43
C 0.61 0.56 -0.36
H 4.14 1.70 -1.41
H -1.06 -1.49 -1.28
H -0.64 -4.13 2.62
H -0.24 2.41 1.73
H -2.83 0.52 0.22
C -0.03 2.90 -0.36
H 3.80 1.15 -3.05
H 0.26 3.92 -0.14
C -1.89 -2.09 0.53
N -0.90 -2.87 0.89
C 3.18 -0.20 -1.49
H -2.81 -1.46 -1.28
C -1.93 0.27 -0.35
C -2.50 -2.98 2.45
C 3.40 1.20 -2.04
H 1.63 -0.17 1.39
H -0.64 2.90 -1.26
H -1.79 2.57 0.91
H 4.09 -0.78 -1.66
S 1.93 2.24 -2.17
N -2.90 -2.12 1.45
C -0.70 0.71 0.45
O 2.95 -0.17 -0.10
H 2.36 -0.70 -2.02
C -0.77 2.21 0.79
C -1.93 -1.22 -0.68
H 1.32 -1.41 0.18
H 1.92 2.18 0.21
H 0.37 0.17 -1.35
H -0.66 0.12 1.36
H -1.99 0.84 -1.28
C 1.17 1.98 -0.55
Cl -3.50 -3.30 3.79
C 1.61 -0.37 0.32

Clc1cnc(CC[C@@H]2CC[C@@H]3SCCOC[C@H]23)[nH]1, C13H19ClN2OS:

Rotational constants (GHz): 0.800, 0.146, 0.135

37
C13H19ClN2OS
Cl -6.14 -0.61 0.84
H 0.37 -0.51 2.48
H 0.40 -1.77 -0.50
C 3.52 -0.23 2.24
C -4.61 0.25 -1.35
H -0.65 1.04 -2.29
N -3.75 -1.35 -0.13
H -1.30 0.71 -0.05
S 3.17 0.36 -0.48
C 1.18 -0.24 1.80
C -4.84 -0.52 -0.25
C 0.69 0.78 0.79
C -0.34 0.25 -0.26
H 0.75 -0.01 -2.12
H 1.51 -1.15 1.29
H 1.75 2.23 -2.08
C 1.07 1.94 -1.27
H -0.87 -1.62 0.70
H 0.47 2.81 -1.01
C -0.55 -1.27 -0.28
H 2.26 2.28 0.54
C -2.90 -1.04 -1.16
H 0.20 1.58 1.36
C 0.17 0.77 -1.62
C -1.57 -1.70 -1.33
O 2.24 0.26 2.60
H -1.69 -2.78 -1.31
H 4.29 1.52 1.26
H -5.24 1.01 -1.76
N -3.39 -0.08 -1.90
H 4.16 -0.07 3.11
H -3.62 -2.05 0.58
C 4.13 0.47 1.04
H 5.10 0.02 0.82
H 3.46 -1.31 2.05
H -1.23 -1.43 -2.33
C 1.80 1.47 -0.02

CSC(=O)N1CCC[C@@H]1C#C[C@H]1CC[C@@H]2CCCCN[C@@H]2C1, C18H28N2OS:

Rotational constants (GHz): 0.515, 0.108, 0.097

50
C18H28N2OS
H -2.65 1.88 -1.02
C 4.66 -2.77 -0.35
H -5.00 3.73 1.39
H -4.66 2.90 -0.10
N -0.97 3.22 0.67
H 5.21 -3.24 -2.37
H 4.03 -1.27 -3.28
H -0.69 -5.57 0.36
H -0.10 1.58 -1.22
H -1.62 -0.92 -0.40
C -1.56 0.04 -0.92
H 2.35 -2.75 -2.45
C 5.15 -2.36 -1.73
H -3.61 5.34 0.62
H -1.30 5.23 0.98
H 0.57 -5.23 1.58
C -3.68 2.08 1.62
C 0.37 -5.39 0.53
C 2.49 -3.80 0.11
C -2.51 1.29 1.04
C -0.03 0.99 0.84
H -1.98 4.22 2.25
H 4.90 -2.01 0.40
H 4.17 -0.44 -1.73
H -1.66 -0.17 -1.99
H -0.01 3.49 0.77
C -1.83 4.29 1.17
C 4.05 -1.42 -2.20
H -4.52 1.39 1.75
O 2.96 -4.53 0.96
C -1.14 1.92 1.32
H 0.95 -6.24 0.17
C -0.18 0.65 -0.65
H 6.13 -1.89 -1.70
H -0.07 0.06 1.42
H -3.64 0.49 -0.61
C -2.67 0.96 -0.44
C 0.89 -0.26 -1.06
H -3.41 2.41 2.63
H 5.03 -3.73 0.00
H -2.48 0.34 1.58
H 0.94 1.44 1.02
C -3.16 4.35 0.44
S 0.78 -3.91 -0.41
H -1.05 2.03 2.42
N 3.21 -2.85 -0.54
H -2.94 4.30 -0.63
C 2.75 -2.06 -1.69
C 1.73 -1.08 -1.35
C -4.19 3.27 0.81